Conformers of C=C(CO/C=C\c1ccc(Cl)cc1)C(C)C (calculated, gas phase, atoms numbered as in the SMILES, hydrogens last, ±0.004 eV):

conformer,shape,ΔE (eV)
1,C1-C2-C3-O4 -136°; C2-C3-O4-C5 67°; C3-O4-C5-C6 -153°; C5-C6-C7-C8 -10°; C1-C2-C14-C15 -123°,0.000
2,C1-C2-C3-O4 -125°; C2-C3-O4-C5 71°; C3-O4-C5-C6 -168°; C5-C6-C7-C8 173°; C1-C2-C14-C15 -135°,0.020
3,C1-C2-C3-O4 -132°; C2-C3-O4-C5 -169°; C3-O4-C5-C6 -172°; C5-C6-C7-C8 0°; C1-C2-C14-C15 3°,0.044
4,C1-C2-C3-O4 -135°; C2-C3-O4-C5 -179°; C3-O4-C5-C6 167°; C5-C6-C7-C8 5°; C1-C2-C14-C15 1°,0.046